Calculated electron affinities of radicals (isolated molecules, 298.15 K, from a machine-learned potential, ±0.02 eV)

{"radical": "[NH]Cc1ncco1", "anion": "[NH-]Cc1ncco1", "electron_affinity_ev": 1.088}
{"radical": "[NH]Cc1nc(O)co1", "anion": "[NH-]Cc1nc(O)co1", "electron_affinity_ev": 1.196}
{"radical": "[NH]Cc1nc(S)co1", "anion": "[NH-]Cc1nc(S)co1", "electron_affinity_ev": 1.267}
{"radical": "[NH]Cc1nc(C(N)=O)co1", "anion": "[NH-]Cc1nc(C(N)=O)co1", "electron_affinity_ev": 1.415}
{"radical": "[NH]c1coc(-c2ccccc2)n1", "anion": "[NH-]c1coc(-c2ccccc2)n1", "electron_affinity_ev": 1.510}
{"radical": "[NH]Cc1nc([N+](=O)[O-])co1", "anion": "[NH-]Cc1nc([N+](=O)[O-])co1", "electron_affinity_ev": 1.653}
{"radical": "[NH]c1coc(Br)n1", "anion": "[NH-]c1coc(Br)n1", "electron_affinity_ev": 1.687}
{"radical": "[NH]c1coc(C(F)(F)F)n1", "anion": "[NH-]c1coc(C(F)(F)F)n1", "electron_affinity_ev": 1.886}
{"radical": "NCc1nc([O])co1", "anion": "NCc1nc([O-])co1", "electron_affinity_ev": 2.054}
{"radical": "NCc1nc([S])co1", "anion": "NCc1nc([S-])co1", "electron_affinity_ev": 2.331}
{"radical": "[NH]C(=O)c1coc(CN)n1", "anion": "[NH-]C(=O)c1coc(CN)n1", "electron_affinity_ev": 3.067}